Computed positions (Å) and forces (eV/Å, ±0.009), distorted molecules. Atoms in the order of the SMILES, hydrogens last

# S=C(COc1ccccc1)Oc1ccccc1

Energy above the relaxed shape: 5.575 eV

atom x y z Fx Fy Fz
S1 0.246 -2.145 2.267 -1.936 3.028 -0.738
C2 -0.560 -0.587 1.856 9.708 -5.834 0.890
C3 -1.841 -0.352 1.941 -12.384 -2.503 3.520
O4 -2.453 0.471 1.059 -0.831 3.553 1.606
C5 -2.334 0.290 -0.201 0.051 -4.735 -3.922
C6 -2.106 -1.016 -0.774 2.757 1.009 -0.064
C7 -1.758 -1.090 -2.139 -3.520 3.088 -0.317
C8 -2.173 -0.033 -3.054 0.840 -0.677 -0.610
C9 -2.515 1.242 -2.499 0.469 -3.295 -3.347
C10 -2.642 1.209 -1.133 -0.596 8.240 1.039
O11 0.109 0.422 1.444 2.543 1.555 -1.877
C12 1.512 0.267 0.965 -2.128 1.376 8.982
C13 2.494 0.460 2.026 -0.393 1.316 -2.238
C14 3.817 0.637 1.679 0.904 -1.384 -0.243
C15 4.280 0.309 0.338 -3.803 0.395 2.964
C16 3.200 0.003 -0.472 2.739 -1.214 -5.401
C17 1.791 0.023 -0.235 3.659 -0.932 -4.561
H18 -2.542 -1.366 1.946 2.242 1.694 -0.143
H19 -2.316 0.019 2.925 1.726 -0.325 -0.821
H20 -1.685 -1.851 -0.210 -0.692 0.173 0.310
H21 -1.665 -2.046 -2.488 0.870 -2.197 -1.151
H22 -2.214 -0.216 -4.216 0.437 0.393 2.512
H23 -2.651 2.004 -3.345 -0.216 -0.453 2.368
H24 -2.807 2.359 -0.742 0.118 -2.956 -0.336
H25 2.176 0.800 2.972 -0.531 -0.182 0.979
H26 4.586 0.770 2.456 -0.628 0.277 -0.305
H27 5.331 0.238 0.288 0.766 -0.127 -1.297
H28 3.521 -0.325 -1.622 -1.032 0.838 3.004
H29 1.176 -0.241 -1.036 -1.139 -0.121 -0.804

# C[Si](C)(C)C(=O)CCC(=O)CO

Energy above the relaxed shape: 1.409 eV

atom x y z Fx Fy Fz
C1 1.146 -1.839 1.730 2.168 -2.152 0.433
Si2 -0.392 -1.893 0.687 0.361 0.828 -0.457
C3 -0.144 -3.050 -0.747 -1.403 -1.015 -0.385
C4 -1.935 -2.246 1.652 3.315 0.502 1.165
C5 -0.508 -0.057 -0.002 0.869 -1.143 -0.382
O6 -0.803 0.840 0.755 -0.487 0.509 0.699
C7 -0.077 0.320 -1.416 -2.979 -2.641 -1.401
C8 -0.329 1.757 -1.635 5.271 1.545 -1.945
C9 0.794 2.557 -0.881 -0.949 -2.049 0.593
O10 1.896 2.109 -0.603 -0.749 0.039 -0.881
C11 0.360 3.835 -0.304 1.814 1.262 1.042
O12 1.486 4.401 0.370 -1.511 1.851 0.113
H13 1.079 -1.182 2.594 0.136 0.535 -0.336
H14 1.319 -2.866 2.281 -0.384 1.536 -1.272
H15 2.138 -1.679 1.106 -2.061 -0.025 1.310
H16 0.743 -2.826 -1.307 0.468 0.305 -0.336
H17 -1.036 -2.970 -1.463 1.217 -0.340 0.955
H18 -0.012 -4.116 -0.408 -0.404 0.952 -0.320
H19 -1.780 -3.195 2.102 -0.116 -0.834 0.650
H20 -2.723 -2.278 1.033 -3.039 -0.077 -2.107
H21 -2.031 -1.473 2.388 -0.273 0.287 0.495
H22 0.922 -0.095 -1.676 -0.627 0.692 0.195
H23 -0.862 -0.233 -2.153 1.784 0.676 1.584
H24 -1.220 2.227 -1.410 -2.136 0.180 0.658
H25 -0.087 1.984 -2.714 -0.454 -0.134 0.796
H26 -0.447 3.746 0.438 0.036 -0.367 -0.551
H27 0.062 4.493 -1.121 -0.192 0.198 0.047
H28 2.228 3.822 0.407 0.330 -1.121 -0.363

# C=C/C=C(/CC)C(=O)CCO

Energy above the relaxed shape: 0.764 eV

atom x y z Fx Fy Fz
C1 -2.873 -1.839 -1.462 0.020 -0.008 0.001
C2 -1.684 -1.407 -1.018 -0.002 -0.012 -0.015
C3 -1.586 -0.547 0.148 0.013 -0.005 -0.019
C4 -0.524 0.035 0.751 -0.002 0.021 0.026
C5 -0.742 0.856 1.997 0.022 -0.017 0.003
C6 -0.583 2.353 1.740 0.005 0.036 0.007
C7 0.898 -0.045 0.311 -0.119 -0.072 -0.139
O8 1.769 0.304 1.096 0.233 -0.049 0.002
C9 1.296 -0.492 -1.080 0.039 -0.044 0.211
C10 2.729 -0.104 -1.411 -0.549 0.162 -2.096
O11 3.703 -0.863 -0.811 -0.345 1.230 6.593
H12 -2.949 -2.485 -2.324 -0.002 0.010 0.011
H13 -3.793 -1.554 -0.968 0.001 0.006 0.003
H14 -0.793 -1.723 -1.536 -0.010 0.002 0.002
H15 -2.546 -0.369 0.625 -0.009 0.004 0.009
H16 -0.024 0.543 2.755 -0.010 0.009 -0.004
H17 -1.740 0.650 2.381 -0.015 -0.002 0.003
H18 0.422 2.581 1.391 -0.007 -0.002 -0.002
H19 -1.296 2.694 0.989 0.007 -0.008 0.012
H20 -0.756 2.920 2.655 0.002 -0.010 -0.013
H21 0.605 -0.070 -1.811 0.030 0.012 0.003
H22 1.208 -1.580 -1.132 -0.006 -0.009 -0.012
H23 2.938 -0.356 -2.449 -0.619 0.480 -0.488
H24 2.852 0.976 -1.294 0.123 0.001 0.182
H25 3.507 -0.533 0.277 1.200 -1.732 -4.285

# COc1ccc(CC=C=CC2CCC2)cc1

Energy above the relaxed shape: 0.360 eV

atom x y z Fx Fy Fz
C1 -1.391 -2.499 -2.930 -0.030 0.007 -0.017
O2 -1.913 -1.222 -2.618 0.001 -0.032 0.000
C3 -1.039 -0.310 -2.114 0.027 0.026 0.007
C4 -1.582 0.932 -1.778 -0.029 -0.022 -0.017
C5 -0.773 1.922 -1.249 -0.016 -0.010 0.003
C6 0.592 1.708 -1.043 -0.084 0.025 0.025
C7 1.449 2.754 -0.388 -5.669 0.734 1.631
C8 1.393 2.699 1.125 -0.120 -0.015 0.085
C9 0.530 1.972 1.789 0.010 0.015 0.023
C10 -0.344 1.198 2.380 0.034 0.004 -0.024
C11 -0.127 -0.258 2.647 0.008 -0.016 0.012
C12 1.192 -0.926 2.210 0.012 -0.007 0.020
C13 0.376 -2.163 1.775 0.003 0.005 0.002
C14 -0.879 -1.265 1.732 -0.018 -0.003 -0.013
C15 1.117 0.471 -1.390 -0.004 0.028 0.005
C16 0.320 -0.542 -1.924 -0.008 0.006 -0.008
H17 -0.967 -2.979 -2.046 0.004 0.001 0.008
H18 -0.629 -2.435 -3.709 0.002 -0.001 0.004
H19 -2.229 -3.084 -3.293 0.012 0.007 0.005
H20 -2.639 1.093 -1.937 0.015 0.000 0.002
H21 -1.208 2.876 -0.980 0.006 -0.009 -0.002
H22 2.363 2.641 -0.662 5.968 -0.759 -1.773
H23 1.148 3.751 -0.720 -0.109 0.003 0.033
H24 2.113 3.302 1.668 0.011 -0.005 -0.007
H25 -1.312 1.612 2.644 -0.023 0.010 0.011
H26 -0.340 -0.487 3.693 -0.001 0.009 -0.010
H27 1.966 -1.057 2.965 -0.010 0.005 -0.018
H28 1.612 -0.406 1.349 -0.001 0.000 0.001
H29 0.313 -2.901 2.573 0.000 -0.006 0.006
H30 0.670 -2.661 0.853 -0.001 0.006 -0.004
H31 -1.821 -1.675 2.092 0.009 0.001 -0.003
H32 -1.022 -0.833 0.741 -0.002 -0.002 0.004
H33 2.172 0.279 -1.238 0.010 -0.007 0.006
H34 0.767 -1.490 -2.181 -0.002 0.003 0.001

# O=C(O)CCO/C=C/c1ccc([N+](=O)[O-])cc1

Energy above the relaxed shape: 8.323 eV

atom x y z Fx Fy Fz
O1 1.483 -4.336 0.223 -5.946 1.261 -33.670
C2 1.621 -4.341 1.207 6.084 -0.915 33.713
O3 2.574 -5.194 1.792 -1.936 1.958 4.507
C4 0.956 -3.568 2.412 -9.664 -2.370 -12.994
C5 0.265 -2.241 1.691 -0.305 -9.238 -1.454
O6 1.278 -1.479 1.405 2.184 2.939 -1.769
C7 0.906 -0.425 0.689 0.351 5.862 -3.107
C8 -0.317 0.135 0.258 1.994 -6.957 3.480
C9 -0.543 1.254 -0.527 -5.080 -4.013 -0.163
C10 -1.801 1.299 -1.175 2.893 6.462 -1.891
C11 -2.082 2.549 -1.912 3.150 -3.201 2.998
C12 -1.119 3.587 -1.861 -0.525 -0.885 0.035
N13 -1.533 4.803 -2.637 0.549 -3.062 0.891
O14 -2.565 4.735 -3.262 -0.695 0.590 -0.399
O15 -0.731 5.676 -2.614 1.228 2.613 -0.278
C16 0.133 3.485 -1.155 -8.866 -7.759 -1.344
C17 0.259 2.235 -0.448 5.842 9.271 -1.177
H18 3.101 -5.657 1.234 2.033 -1.922 -3.118
H19 1.481 -3.337 3.075 8.268 3.291 10.044
H20 0.123 -4.214 2.696 0.165 0.053 0.367
H21 -0.327 -2.765 0.754 1.309 1.827 1.950
H22 -0.352 -1.894 2.378 -3.199 2.136 2.768
H23 1.742 0.290 0.328 -0.606 -1.832 1.083
H24 -1.111 -0.594 0.467 -0.407 0.811 -0.259
H25 -2.449 0.535 -1.217 -2.045 -2.641 0.000
H26 -2.913 2.446 -2.505 -1.806 0.927 -1.287
H27 0.665 4.247 -1.129 5.237 6.390 0.555
H28 1.174 2.415 0.116 -0.206 -1.594 0.516

# CC(=O)N[C@H]1C[C@@H]1C

Energy above the relaxed shape: 0.742 eV

atom x y z Fx Fy Fz
C1 1.036 -2.903 0.894 -0.060 1.632 2.378
C2 0.584 -1.696 0.079 0.603 -1.737 2.560
O3 0.961 -1.647 -1.042 0.134 1.259 -2.679
N4 -0.201 -0.793 0.750 0.118 -0.851 0.137
C5 -0.790 0.249 0.017 -0.956 0.166 0.474
C6 -0.970 1.553 0.732 -1.449 1.027 0.618
C7 -0.008 1.421 -0.329 5.291 0.227 -0.834
C8 -0.124 2.078 -1.637 -2.719 -0.458 -2.298
H9 0.329 -3.680 0.708 -0.223 -0.794 -0.033
H10 2.066 -3.192 0.705 -0.238 0.004 -0.516
H11 1.015 -2.618 1.994 -0.178 -0.615 -1.066
H12 -0.615 -1.105 1.631 0.289 0.290 -0.699
H13 -1.569 0.032 -0.675 -0.442 -0.569 -0.466
H14 -1.836 2.187 0.525 0.128 -0.492 0.132
H15 -0.612 1.601 1.731 0.213 0.042 0.626
H16 1.141 1.413 -0.081 -2.381 -0.339 0.102
H17 0.188 3.076 -1.583 0.636 1.517 0.147
H18 -1.231 2.165 -1.970 1.529 -0.305 0.472
H19 0.414 1.610 -2.494 -0.295 -0.003 0.946